Conformers (calculated, gas phase, atoms numbered as in the SMILES, hydrogens last, machine-learned potential, ±0.1 kcal/mol):

CC(=O)N1C[C@@H](C(=O)O)C[C@@]2(N)NCO[C@@H]12

conformer	shape	relative energy (kcal/mol)
1	C1-C2-N4-C5 -175°; C5-C6-C7-O8 42°; C6-C7-O9-H23 -178°; C10-C11-N12-H26 -176°; hydrogen bond N13-H···O8 2.08 Å	0.00
2	C1-C2-N4-C5 -170°; C5-C6-C7-O8 20°; C6-C7-O9-H23 -178°; C10-C11-N12-H26 -74°	0.29
3	C1-C2-N4-C5 -173°; C5-C6-C7-O8 115°; C6-C7-O9-H23 179°; C10-C11-N12-H26 -179°	0.35
4	C1-C2-N4-C5 2°; C5-C6-C7-O8 116°; C6-C7-O9-H23 179°; C10-C11-N12-H26 -173°	0.82
5	C1-C2-N4-C5 9°; C5-C6-C7-O8 4°; C6-C7-O9-H23 -180°; C10-C11-N12-H26 -84°	1.52

CC(=O)N1C[C@@H](C(=O)O)C[C@]2(N)NCO[C@H]12

conformer	shape	relative energy (kcal/mol)
1	C1-C2-N4-C5 -9°; C5-C6-C7-O8 10°; C6-C7-O9-H23 -179°; C10-C11-N12-H26 -179°	0.00
2	C1-C2-N4-C5 -5°; C5-C6-C7-O8 21°; C6-C7-O9-H23 -178°; C10-C11-N12-H26 60°	0.86
3	C1-C2-N4-C5 -6°; C5-C6-C7-O8 13°; C6-C7-O9-H23 -179°; C10-C11-N12-H26 51°	1.01
4	C1-C2-N4-C5 -6°; C5-C6-C7-O8 120°; C6-C7-O9-H23 179°; C10-C11-N12-H26 -60°	1.80
5	C1-C2-N4-C5 -165°; C5-C6-C7-O8 129°; C6-C7-O9-H23 -180°; C10-C11-N12-H26 -174°	1.82

CC(=O)N1C[C@@H](C(C)(C)C)CC[C@@H]1C

conformer	shape	relative energy (kcal/mol)
1	C1-C2-N4-C5 3°; C5-C6-C7-C8 -65°	0.00
2	C1-C2-N4-C5 -29°; C5-C6-C7-C8 -62°	0.27
3	C1-C2-N4-C5 -12°; C5-C6-C7-C8 -72°	0.72
4	C1-C2-N4-C5 -175°; C5-C6-C7-C8 -65°	0.97

CC(=O)N1C[C@@H](C(C)(C)C)CC[C@H]1C

conformer	shape	relative energy (kcal/mol)
1	C1-C2-N4-C5 12°; C5-C6-C7-C8 64°	0.00
2	C1-C2-N4-C5 -177°; C5-C6-C7-C8 -60°	0.08
3	C1-C2-N4-C5 -3°; C5-C6-C7-C8 -49°	1.64
4	C1-C2-N4-C5 175°; C5-C6-C7-C8 -167°	2.26